Computed electron affinities of radicals (isolated molecules, 298.15 K, machine-learned potential, ±0.019 eV)

radical: anion, electron affinity (eV)
[NH]CC(=O)C1CCSC1: [NH-]CC(=O)C1CCSC1, 1.577
N[CH]C(=O)C1CCSC1: N[CH-]C(=O)C1CCSC1, 1.431
NCC(=O)[C]1CCSC1: NCC(=O)[C-]1CCSC1, 2.003
CC(C)C(C)CC[O]: CC(C)C(C)CC[O-], 1.910
[NH]C(O)CCF: [NH-]C(O)CCF, 1.688
NC([O])CCF: NC([O-])CCF, 2.344
[C]#CCNCCN: [C-]#CCNCCN, 3.060
C#CC[N]CCN: C#CC[N-]CCN, 1.278
C#CCNCC[NH]: C#CCNCC[NH-], 1.032
CCCNC[S]: CCCNC[S-], 2.128